Reaction enthalpies from bond strengths (calculated, gas phase, 298.15 K, bond dissociation enthalpies in kJ/mol, ±2 kJ/mol):

C1CON(C2CC2)C1 + chloromethane, CCl → CN1CCCO1 + chlorocyclopropane, ClC1CC1
Broken: N-C in C1CON(C2CC2)C1 316.8, C-Cl in chloromethane, CCl 349.7
Formed: N-C in CN1CCCO1 272.6, C-Cl in chlorocyclopropane, ClC1CC1 383.8
ΔH = 666.5 - 656.4 = 10.1 kJ/mol